# Calculated proton affinities (isolated molecules, 298.15 K, machine-learned potential, ±0.02 eV)

## NC(=O)c1ncc[nH]1

| ion formed | atom | proton affinity (eV) |
| --- | --- | --- |
| NC(=O)c1[nH]cc[nH+]1 | N | 9.372 |
| NC(=[OH+])c1ncc[nH]1 | O | 8.963 |

## CC(=O)NC(F)C[Si](C)(C)C

| ion formed | atom | proton affinity (eV) |
| --- | --- | --- |
| CC(=[OH+])NC(F)C[Si](C)(C)C | O | 9.175 |